**Enthalpies of isomers, calculated (gas phase, 298.15 K, ±0.8 kJ/mol)**

C9H19N3O2S:

isomer                                relative enthalpy (kJ/mol)
CC[C@@]1(NS(=O)(=O)[C@@H]2CCCCN2)CN1  0.0
CC[C@@]1(NS(=O)(=O)[C@H]2CCCCN2)CN1   4.0

C7H10O3:

isomer               relative enthalpy (kJ/mol)
C=C/C=C(\O)CC(=O)OC  0.0
C=C/C=C(/O)CC(=O)OC  6.2

C6H13FO3:

isomer                    relative enthalpy (kJ/mol)
COCC[C@@H](O)[C@@H](O)CF  0.0
COCC[C@@H](O)[C@H](O)CF   3.2